**Isomers (calculated, isolated molecules, 298.15 K)**

**C12H12N6O3 (±0.9 kcal/mol)**

isomer                                           relative enthalpy (kcal/mol)
NC(=O)c1cnc2c(c1OC(=O)c1nn[nH]n1)CCCC2           0.0
O=C(N[C@@H]1C[C@@H]2COO[C@@H]2C1)c1ncnc2ncnnc12  76.5

**C7H14NOP (±0.2 kcal/mol)**

isomer                relative enthalpy (kcal/mol)
CC(=O)N/C=C(/C)P(C)C  0.0
CC(=O)N/C=C(\C)P(C)C  1.3

**C10H16N2O2 (±0.6 kcal/mol)**

isomer                         relative enthalpy (kcal/mol)
COc1[nH]c(CN)c(C(C)C)c1C=O     0.0
CO[C@@H](C[C@H]1CCCN1)c1ccno1  33.5
c1cc(CN[C@@H]2CCCOCC2)on1      34.6

**C11H12F6N4O2 (±0.3 kcal/mol)**

isomer                                                    relative enthalpy (kcal/mol)
O=Cc1nc(C(F)F)nn1[C@@H](F)[C@H](O)[C@@]1(C(F)(F)F)CCNC1   0.0
O=Cc1nc(C(F)F)nn1[C@@H](F)[C@H](O)[C@]1(C(F)(F)F)CCNC1    0.0
O=Cc1nc(C(F)F)nn1[C@@H](F)[C@@H](O)[C@]1(C(F)(F)F)CCNC1   0.3
O=Cc1nc(C(F)F)nn1[C@@H](F)[C@@H](O)[C@@]1(C(F)(F)F)CCNC1  0.4